Vibrations, calculated (isolated molecules, harmonic)

O=C(O)[C@@]1(Nc2cccnn2)CC[C@@H](Cl)C[C@H](O)C1, C12H16ClN3O3

Vibrational wavenumbers, cm⁻¹: 35, 51, 68, 87, 90, 130, 158, 177, 194, 215, 240, 258, 290, 299, 301, 324, 343, 368, 386, 410, 434, 463, 482, 532, 565, 584, 618, 646, 675, 716, 750, 753, 784, 814, 819, 826, 858, 889, 891, 926, 930, 951, 984, 998, 1005, 1036, 1047, 1064, 1069, 1077, 1101, 1122, 1140, 1171, 1188, 1201, 1212, 1225, 1244, 1250, 1283, 1292, 1306, 1325, 1350, 1364, 1378, 1388, 1397, 1406, 1422, 1427, 1440, 1481, 1483, 1492, 1499, 1509, 1522, 1551, 1627, 1650, 1799, 3011, 3037, 3049, 3054, 3059, 3077, 3083, 3093, 3108, 3112, 3138, 3192, 3204, 3217, 3575, 3835
Zero-point energy: 178.3 kcal/mol
Entropy at 298.15 K (vibrations below 60 cm^-1 counted as 60): 550.4 J/(mol K)
Rotational constants (GHz): 0.555, 0.211, 0.196

O=C(O)[C@@]1(OCC(F)(F)F)C[C@H]2NCO[C@@H]2CN1, C9H13F3N2O4

Vibrational wavenumbers, cm⁻¹: 28, 43, 60, 64, 100, 114, 155, 172, 182, 224, 261, 266, 310, 332, 362, 370, 372, 411, 486, 509, 539, 542, 566, 578, 592, 625, 677, 700, 710, 728, 772, 795, 840, 870, 890, 930, 964, 979, 995, 1019, 1040, 1060, 1092, 1110, 1129, 1153, 1155, 1170, 1176, 1189, 1198, 1208, 1213, 1235, 1255, 1293, 1317, 1322, 1324, 1333, 1340, 1382, 1390, 1393, 1420, 1427, 1447, 1473, 1491, 1502, 1509, 1511, 1539, 1835, 2933, 3046, 3056, 3066, 3071, 3076, 3117, 3123, 3130, 3133, 3489, 3566, 3766
Zero-point energy: 152.0 kcal/mol
Entropy at 298.15 K (vibrations below 60 cm^-1 counted as 60): 534.8 J/(mol K)
Rotational constants (GHz): 0.523, 0.325, 0.240

O=C(O)[C@@]1(OCC(F)(F)F)C[C@H]2NCO[C@H]2CN1, C9H13F3N2O4

Vibrational wavenumbers, cm⁻¹: 35, 43, 70, 78, 89, 133, 137, 159, 189, 241, 270, 282, 311, 349, 357, 369, 401, 423, 497, 536, 542, 574, 583, 621, 664, 696, 708, 713, 736, 756, 786, 803, 844, 868, 876, 908, 938, 966, 981, 987, 1046, 1053, 1057, 1107, 1120, 1138, 1140, 1156, 1188, 1196, 1210, 1221, 1225, 1256, 1290, 1296, 1312, 1317, 1322, 1338, 1350, 1372, 1388, 1394, 1398, 1404, 1452, 1481, 1495, 1505, 1509, 1526, 1533, 1829, 3020, 3024, 3053, 3056, 3058, 3066, 3109, 3118, 3130, 3148, 3506, 3537, 3693
Zero-point energy: 152.5 kcal/mol
Entropy at 298.15 K (vibrations below 60 cm^-1 counted as 60): 527.7 J/(mol K)
Rotational constants (GHz): 0.942, 0.239, 0.217